# Geometry and vibrations of C=C(/C=C/C1CC1)c1ccc([N+](=O)[O-])cc1, C13H13NO2, computed (gas phase, Å, at the energy minimum)

29
C=C(/C=C/C1CC1)c1ccc([N+](=O)[O-])cc1 C13H13NO2
C -2.72 -1.14 -1.32
C -1.69 -0.67 -0.61
C -1.70 -0.73 0.86
C -0.66 -0.46 1.66
C -0.71 -0.56 3.12
C 0.54 -1.00 3.85
C 0.09 0.43 3.94
C -0.51 -0.09 -1.31
C 0.15 -0.83 -2.29
C 1.23 -0.29 -2.98
C 1.64 1.00 -2.66
N 2.78 1.57 -3.38
O 3.12 2.71 -3.08
O 3.33 0.88 -4.23
C 1.01 1.76 -1.69
C -0.07 1.20 -1.01
H -2.73 -1.10 -2.40
H -3.59 -1.57 -0.82
H -2.64 -1.05 1.30
H 0.28 -0.15 1.23
H -1.65 -0.88 3.55
H 0.42 -1.63 4.72
H 1.41 -1.22 3.25
H -0.34 0.77 4.87
H 0.66 1.17 3.40
H -0.18 -1.83 -2.51
H 1.76 -0.85 -3.74
H 1.35 2.75 -1.48
H -0.58 1.78 -0.25

Harmonic vibrations (cm^-1): 30, 40, 54, 64, 92, 120, 156, 189, 205, 256, 280, 318, 355, 400, 420, 442, 484, 523, 584, 610, 615, 654, 704, 721, 764, 778, 784, 830, 853, 857, 868, 880, 889, 910, 926, 964, 988, 991, 1000, 1001, 1035, 1053, 1078, 1117, 1130, 1130, 1140, 1196, 1198, 1205, 1220, 1287, 1312, 1331, 1338, 1362, 1386, 1402, 1429, 1452, 1474, 1513, 1534, 1581, 1638, 1648, 1655, 1697, 3140, 3146, 3146, 3149, 3151, 3172, 3198, 3199, 3233, 3233, 3234, 3243, 3247
Zero-point energy: 145.3 kcal/mol
Entropy at 298.15 K (vibrations below 60 cm^-1 counted as 60): 509.5 J/(mol K)
Rotational constants (GHz): 0.853, 0.259, 0.216